**Enthalpies of isomers (computed, isolated molecules, 298.15 K)**

C9H13NOS (±0.2 kcal/mol)

isomer: relative enthalpy (kcal/mol)
C#C[C@@]1(CN)CC[C@@H]2OSC[C@@H]21: 0.2
C#C[C@@]1(CN)CC[C@H]2OSC[C@H]21: 0.0
C#C[C@@]1(CN)CC[C@H]2OSC[C@@H]21: 10.0
C#C[C@@]1(CN)CC[C@@H]2OSC[C@H]21: 8.1

C6H6N2O3 (±0.5 kcal/mol)

COC(=O)c1c[nH]c(C=O)n1: 19.4
CC(=O)c1nc(C(=O)O)c[nH]1: 0.0

C8H12O2 (±0.5 kcal/mol)

COC(=O)[C@@H]1C=CCCC1: 11.6
CC(=O)O[C@@H]1CC=CCC1: 5.7
CO[C@H]1C=C[C@@H](CO)C=C1: 46.0
COC(=O)[C@@H]1CC=CCC1: 11.0
O=C(O)C[C@@H]1CC=CCC1: 0.0
CC(=O)O[C@@H]1C=CCCC1: 6.8

C10H12O2 (±0.2 kcal/mol)

C=C(C)/C=C(\O)Cc1ccco1: 0.0
C=C(C)/C=C(/O)Cc1ccco1: 2.8